## Conformers (computed, gas phase, atoms numbered as in the SMILES, hydrogens last, from a machine-learned potential, ±0.1 kcal/mol)

### CC(C)(C)c1ccc2nncnc2c1/C=C\c1ccccc1

conformer  shape                                                          ΔE (kcal/mol)
1          C1-C2-C5-C6 123°; C13-C14-C15-C16 68°; C15-C16-C17-C18 -159°   0.00
2          C1-C2-C5-C6 7°; C13-C14-C15-C16 71°; C15-C16-C17-C18 -163°     0.01
3          C1-C2-C5-C6 -1°; C13-C14-C15-C16 61°; C15-C16-C17-C18 30°      0.03
4          C1-C2-C5-C6 67°; C13-C14-C15-C16 -106°; C15-C16-C17-C18 -140°  0.66
5          C1-C2-C5-C6 179°; C13-C14-C15-C16 62°; C15-C16-C17-C18 -148°   1.27

### O=C(CCN[C@@H]1NC[C@@H]2CCC[C@@H]2O1)c1ncnc2ncccc12

conformer  shape                                                                                                                                                      ΔE (kcal/mol)
1          O1-C2-C3-C4 -32°; C2-C3-C4-N5 -53°; C3-C4-N5-C6 -57°; C4-N5-C6-N7 -169°; O1-C2-C15-N16 -154°; N5 on C6 equatorial; C10 on C9 axial; C12 on C13 equatorial  0.00
2          O1-C2-C3-C4 128°; C2-C3-C4-N5 -43°; C3-C4-N5-C6 168°; C4-N5-C6-N7 -176°; O1-C2-C15-N16 137°; N5 on C6 equatorial; C10 on C9 axial; C12 on C13 equatorial   2.07
3          O1-C2-C3-C4 -121°; C2-C3-C4-N5 40°; C3-C4-N5-C6 69°; C4-N5-C6-N7 178°; O1-C2-C15-N16 -146°; N5 on C6 equatorial; C10 on C9 axial; C12 on C13 equatorial    2.52
4          O1-C2-C3-C4 118°; C2-C3-C4-N5 -38°; C3-C4-N5-C6 -68°; C4-N5-C6-N7 -60°; O1-C2-C15-N16 136°; N5 on C6 equatorial; C10 on C9 axial; C12 on C13 equatorial    3.92
5          O1-C2-C3-C4 87°; C2-C3-C4-N5 -176°; C3-C4-N5-C6 -77°; C4-N5-C6-N7 -173°; O1-C2-C15-N16 -157°; N5 on C6 equatorial; C10 on C9 axial; C12 on C13 equatorial  4.97

### O=C(CCN[C@@H]1NC[C@@H]2CCC[C@H]2O1)c1ncnc2ncccc12

conformer  shape                                                                                                                                                    ΔE (kcal/mol)
1          O1-C2-C3-C4 94°; C2-C3-C4-N5 61°; C3-C4-N5-C6 -176°; C4-N5-C6-N7 -165°; O1-C2-C15-N16 151°; N5 on C6 axial; C10 on C9 equatorial; C12 on C13 equatorial  0.00
2          O1-C2-C3-C4 -64°; C2-C3-C4-N5 -90°; C3-C4-N5-C6 45°; C4-N5-C6-N7 178°; O1-C2-C15-N16 -151°; N5 on C6 axial; C10 on C9 equatorial; C12 on C13 equatorial  3.12
3          O1-C2-C3-C4 95°; C2-C3-C4-N5 59°; C3-C4-N5-C6 -177°; C4-N5-C6-N7 -167°; O1-C2-C15-N16 151°; N5 on C6 axial; C10 on C9 equatorial; C12 on C13 equatorial  3.81
4          O1-C2-C3-C4 104°; C2-C3-C4-N5 171°; C3-C4-N5-C6 54°; C4-N5-C6-N7 -178°; O1-C2-C15-N16 157°; N5 on C6 axial; C10 on C9 equatorial; C12 on C13 equatorial  5.25
5          O1-C2-C3-C4 49°; C2-C3-C4-N5 90°; C3-C4-N5-C6 -79°; C4-N5-C6-N7 71°; O1-C2-C15-N16 166°                                                                  6.16